Reaction energies (computed, gas phase, 298.15 K, ±0.7 kcal/mol)

| reaction | type | heat of reaction (kcal/mol) | ΔG (kcal/mol) |
| --- | --- | --- | --- |
| OC1CCCCCCN1 + ClCl (chlorine) = OC1(Cl)CCCCCCN1 + Cl (hydrogen chloride) | chlorination of a saturated carbon | -35.2 | -35.3 |
| OC1CCCCCCN1 = O=C1CCCCCCN1 + [H][H] (hydrogen) | loss of hydrogen from the alcohol | -2.3 | -11.2 |
| CC(=O)NCNC(=O)NCc1ccccc1 + O[N+](=O)[O-] (nitric acid) = CC(=O)NCNC(=O)NCc1ccccc1[N+](=O)[O-] + O (water) | nitration of the aromatic ring with nitric acid | -30.7 | -28.6 |
| CC(=O)NCNC(=O)NCc1ccccc1 + C (methane) = CNC(=O)NCNC(C)=O + Cc1ccccc1 (toluene) | exchange of groups with methane | 4.1 | -0.1 |
| C1=CN(c2ccccc2)C=CN1 + [H][H] (hydrogen) = C1=CN(c2ccccc2)CCN1 | hydrogenation of the C=C bond | -26.3 | -17.2 |
| C1=CN(c2ccccc2)C=CN1 + BrBr (bromine) = BrC1NC=CN(c2ccccc2)C1Br | addition of bromine to the C=C bond | -35.1 | -23.2 |
| CC(=O)OCN(C)C=CCC#N + Br (hydrogen bromide) = CC(=O)OCN(C)CC(Br)CC#N | addition of hydrogen bromide to the C=C bond | -11.0 | -0.1 |
| CC(=O)OCN(C)C=CCC#N + C=CC=C (1,3-butadiene) = CC(=O)OCN(C)C1CC=CCC1CC#N | Diels-Alder reaction with 1,3-butadiene | -35.3 | -20.0 |
| CC(C)(C)CSCC(F)(F)F + C (methane) = CCSCC(C)(C)C + FC(F)F (fluoroform) | exchange of groups with methane | 7.7 | 5.6 |
| CC(C)(C)CSCC(F)(F)F + C (methane) = CC (ethane) + CC(C)CSCC(F)(F)F | exchange of groups with methane | 5.0 | 3.6 |
| COc1ccc(CC(=N)O)cc1 + ClCl (chlorine) = COc1ccc(CC(=N)O)c(Cl)c1 + Cl (hydrogen chloride) | chlorination of the aromatic ring | -29.5 | -28.7 |
| COc1ccc(CC(=N)O)cc1 + C (methane) = CCc1ccc(OC)cc1 + N=CO | exchange of groups with methane | 9.3 | 7.2 |
| CCOc1cc(C(N)=O)nc(S)c1C(Br)Oc1ccn[nH]1 + C (methane) = CC (ethane) + COc1cc(C(N)=O)nc(S)c1C(Br)Oc1ccn[nH]1 | exchange of groups with methane | 6.9 | 5.9 |
| CCOc1cc(C(N)=O)nc(S)c1C(Br)Oc1ccn[nH]1 + Cl (hydrogen chloride) = CCOc1cc(C(N)=O)nc(S)c1C(Cl)Oc1ccn[nH]1 + Br (hydrogen bromide) | exchange of bromine for chlorine | 2.2 | 2.0 |
| CC(=O)Oc1cc(C2CC2)on1 + C (methane) = CC (ethane) + O=COc1cc(C2CC2)on1 | exchange of groups with methane | 10.6 | 10.3 |
| CC(=O)Oc1cc(C2CC2)on1 + ClCl (chlorine) = O=C(CCl)Oc1cc(C2CC2)on1 + Cl (hydrogen chloride) | chlorination of a saturated carbon | -21.6 | -21.0 |